**Computed deprotonation enthalpies (isolated molecules, 298.15 K, machine-learned potential, ±0.5 kcal/mol)**

C=C(O)COC=CP(C)C:

{"ion_formed": "C=C([O-])COC=CP(C)C", "atom": "O", "deprotonation_enthalpy_kcal_per_mol": 348.5}

C=C(S)COC=CCN:

{"ion_formed": "C=C([S-])COC=CCN", "atom": "S", "deprotonation_enthalpy_kcal_per_mol": 337.7}
{"ion_formed": "C=C(S)COC=CC[NH-]", "atom": "N", "deprotonation_enthalpy_kcal_per_mol": 390.7}

C=C(S)COC=CS(C)=O:

{"ion_formed": "C=C([S-])COC=CS(C)=O", "atom": "S", "deprotonation_enthalpy_kcal_per_mol": 332.0}
{"ion_formed": "C=C(S)COC=CS([CH2-])=O", "atom": "C", "deprotonation_enthalpy_kcal_per_mol": 370.0}